# Isomers, calculated (isolated molecules, 298.15 K)

## C10H14N2O3 (±0.03 eV)

| isomer | relative enthalpy (eV) |
| --- | --- |
| CC(C)(C)c1ncoc1C(=O)CC(N)=O | 0.000 |
| COC[C@@H](Nc1ccc(N)cc1)C(=O)O | 0.407 |

## C13H22N4O5S2 (±0.015 eV)

| isomer | relative enthalpy (eV) |
| --- | --- |
| NS(=O)(=O)[C@@H]1CCCN[C@@H]1C(=O)N[C@@H]1C[C@H]2CNC[C@@]2(C(=O)O)S1 | 0.000 |
| NS(=O)(=O)[C@@H]1CCCN[C@@H]1C(=O)N[C@H]1C[C@H]2CNC[C@@]2(C(=O)O)S1 | 0.019 |
| NS(=O)(=O)[C@@H]1CCCN[C@@H]1C(=O)N[C@@H]1C[C@@H]2CNC[C@]2(C(=O)O)S1 | 0.126 |
| NS(=O)(=O)[C@@H]1CCCN[C@@H]1C(=O)N[C@@H]1C[C@@H]2CNC[C@@]2(C(=O)O)S1 | 0.527 |

## C7H14OS (±0.008 eV)

| isomer | relative enthalpy (eV) |
| --- | --- |
| CS[C@@H]1CCC[C@@H](C)O1 | 0.000 |
| CS[C@@H]1CCC[C@H](C)O1 | 0.028 |

## C6H5F (±0.007 eV)

| isomer | relative enthalpy (eV) |
| --- | --- |
| C#C/C=C\C=C/F | 0.000 |
| C#C/C=C\C=C\F | 0.020 |
| C#C/C=C/C=C\F | 0.024 |
| C#C/C=C/C=C/F | 0.036 |

## C5H9NO3 (±0.008 eV)

| isomer | relative enthalpy (eV) |
| --- | --- |
| COC(=O)[C@@H]1C[C@@H]1NO | 0.000 |
| COC(=O)[C@@H]1C[C@H]1NO | 0.009 |

## C10H9BrN4O4 (±0.013 eV)

| isomer | relative enthalpy (eV) |
| --- | --- |
| C[C@@H]1O[C@@H](Br)[C@@H](C(=O)Oc2nc(C#N)n[nH]2)[C@@H]1C=O | 0.000 |
| C[C@@H]1O[C@@H](Br)[C@H](C(=O)Oc2nc(C#N)n[nH]2)[C@H]1C=O | 0.044 |
| C[C@@H]1O[C@@H](Br)[C@H](C(=O)Oc2nc(C#N)n[nH]2)[C@@H]1C=O | 0.045 |
| C[C@@H]1O[C@@H](Br)[C@@H](C(=O)Oc2nc(C#N)n[nH]2)[C@H]1C=O | 0.096 |